Enthalpies of isomers of C9H8N2O, computed (isolated molecules, 298.15 K, ±2 kJ/mol)

isomer,enthalpy above the lowest of these (kJ/mol)
CC(=O)Nc1ccc(C#N)cc1,0
CC(=O)Nc1cccc(C#N)c1,3
C=Cc1ccc2nc(O)[nH]c2c1,26
C/C(=N\O)c1ccc(C#N)cc1,184
c1nc2conc2c2c1CCC2,197
N#CC/C(=N\O)c1ccccc1,204
N#CC/C=C/C=N/c1ccco1,209
N#Cc1ccc(CCN=O)cc1,270